Relaxed molecules, calculated positions (Å). Atoms in the order of the SMILES, hydrogens last

17
C5H10OS
O 1.08 0.22 2.14
C 0.82 1.48 1.56
C 0.87 1.44 0.04
C -0.21 0.56 -0.51
C -0.02 -0.66 -1.02
C -1.12 -1.53 -1.52
S -1.24 -3.10 -0.61
H 0.53 -0.43 1.67
H 1.59 2.15 1.94
H -0.15 1.87 1.89
H 0.77 2.45 -0.35
H 1.85 1.06 -0.27
H -1.23 0.95 -0.45
H 0.99 -1.06 -1.07
H -2.08 -1.01 -1.49
H -0.94 -1.84 -2.55
H -1.50 -2.56 0.59

Bonds of each atom but hydrogen, with their lengths:
O1: C2 1.41, H8 0.97
C2: O1 1.41, C3 1.52, H9 1.09, H10 1.10
C3: C2 1.52, C4 1.50, H11 1.09, H12 1.10
C4: C3 1.50, C5 1.34, H13 1.09
C5: C4 1.34, C6 1.49, H14 1.09
C6: C5 1.49, S7 1.82, H15 1.09, H16 1.09
S7: C6 1.82, H17 1.34

Double bond: C4=C5

SMILES: OCC/C=C/CS


17
C4H10OS2
C 0.74 1.95 -2.38
O 0.05 1.77 -1.17
C 0.71 0.84 -0.33
C -0.13 0.66 0.91
S 0.60 -0.54 2.06
S 0.34 -2.31 1.10
C -1.33 -2.78 1.61
H 0.80 1.01 -2.94
H 1.76 2.32 -2.21
H 0.19 2.68 -2.96
H 0.83 -0.12 -0.84
H 1.71 1.21 -0.06
H -1.14 0.36 0.65
H -0.19 1.60 1.47
H -2.06 -2.07 1.23
H -1.38 -2.84 2.69
H -1.52 -3.76 1.17

Bonds of each atom but hydrogen, with their lengths:
C1: O2 1.40, H8 1.10, H9 1.10, H10 1.08
O2: C1 1.40, C3 1.42
C3: O2 1.42, C4 1.51, H11 1.09, H12 1.10
C4: C3 1.51, S5 1.82, H13 1.09, H14 1.10
S5: C4 1.82, S6 2.03
S6: S5 2.03, C7 1.81
C7: S6 1.81, H15 1.09, H16 1.08, H17 1.09

SMILES: COCCSSC


15
C4H8ClNO
C -1.80 -0.72 1.41
O -0.81 0.31 1.34
C 0.03 0.24 0.30
C 1.02 1.36 0.30
N -0.08 -0.71 -0.55
C 0.85 -0.73 -1.63
Cl 0.37 0.38 -2.97
H -2.38 -0.49 2.30
H -1.32 -1.69 1.49
H -2.42 -0.71 0.52
H 0.76 2.08 1.08
H 2.02 0.98 0.50
H 1.03 1.86 -0.67
H 0.87 -1.72 -2.08
H 1.87 -0.43 -1.35

Bonds of each atom but hydrogen, with their lengths:
C1: O2 1.43, H8 1.09, H9 1.09, H10 1.08
O2: C1 1.43, C3 1.34
C3: O2 1.34, C4 1.49, N5 1.28
C4: C3 1.49, H11 1.09, H12 1.09, H13 1.09
N5: C3 1.28, C6 1.43
C6: N5 1.43, Cl7 1.81, H14 1.09, H15 1.10
Cl7: C6 1.81

Double bond: C3=N5

SMILES: CO/C(C)=N/CCl


15
C4H6N4O
N -2.94 2.05 3.42
N -2.51 1.43 2.59
N -2.12 0.69 1.65
C -0.75 0.92 1.33
O -0.07 1.75 1.90
C -0.31 0.04 0.24
C 0.95 0.08 -0.19
C 1.51 -0.76 -1.28
N 0.50 -1.58 -1.93
H -1.03 -0.65 -0.18
H 1.63 0.79 0.29
H 2.26 -1.42 -0.84
H 2.06 -0.10 -1.96
H 0.93 -2.24 -2.56
H -0.11 -1.00 -2.48

Bonds of each atom but hydrogen, with their lengths:
N1: N2 1.12
N2: N1 1.12, N3 1.26
N3: N2 1.26, C4 1.43
C4: N3 1.43, O5 1.21, C6 1.47
O5: C4 1.21
C6: C4 1.47, C7 1.33, H10 1.08
C7: C6 1.33, C8 1.49, H11 1.09
C8: C7 1.49, N9 1.45, H12 1.09, H13 1.10
N9: C8 1.45, H14 1.01, H15 1.01

Double bonds: N1=N2, N2=N3, C4=O5, C6=C7

SMILES: [N-]=[N+]=NC(=O)/C=C/CN